## Conformers (calculated, gas phase, atoms numbered as in the SMILES, hydrogens last, machine-learned potential, ±0.4 kJ/mol)

### CC(=O)OC[C@H](C#N)C(C)C

| conformer | shape | ΔE (kJ/mol) |
| --- | --- | --- |
| 1 | C1-C2-O4-C5 179°; C2-O4-C5-C6 -79°; O4-C5-C6-C7 -63°; C5-C6-C9-C10 -175° | 0.00 |
| 2 | C1-C2-O4-C5 179°; C2-O4-C5-C6 78°; O4-C5-C6-C7 174°; C5-C6-C9-C10 -177° | 0.44 |
| 3 | C1-C2-O4-C5 179°; C2-O4-C5-C6 -79°; O4-C5-C6-C7 -52°; C5-C6-C9-C10 -59° | 2.33 |
| 4 | C1-C2-O4-C5 180°; C2-O4-C5-C6 -179°; O4-C5-C6-C7 -178°; C5-C6-C9-C10 -176° | 2.50 |
| 5 | C1-C2-O4-C5 -179°; C2-O4-C5-C6 175°; O4-C5-C6-C7 -66°; C5-C6-C9-C10 -175° | 2.52 |

### C=CO[C@H](/C=C/C(=O)OC)Oc1ccccc1

| conformer | shape | ΔE (kJ/mol) |
| --- | --- | --- |
| 1 | C1-C2-O3-C4 -171°; C2-O3-C4-C5 62°; O3-C4-C5-C6 -132°; C5-C6-C7-O8 -178°; C6-C7-O9-C10 -179° | 0.00 |
| 2 | C1-C2-O3-C4 13°; C2-O3-C4-C5 -91°; O3-C4-C5-C6 3°; C5-C6-C7-O8 -3°; C6-C7-O9-C10 -180° | 0.39 |
| 3 | C1-C2-O3-C4 6°; C2-O3-C4-C5 -86°; O3-C4-C5-C6 -128°; C5-C6-C7-O8 2°; C6-C7-O9-C10 -180° | 1.27 |
| 4 | C1-C2-O3-C4 -5°; C2-O3-C4-C5 -167°; O3-C4-C5-C6 119°; C5-C6-C7-O8 0°; C6-C7-O9-C10 180° | 3.23 |
| 5 | C1-C2-O3-C4 -6°; C2-O3-C4-C5 -166°; O3-C4-C5-C6 8°; C5-C6-C7-O8 -3°; C6-C7-O9-C10 -180° | 3.69 |

### C=CO[C@H](/C=C\C(=O)OC)Oc1ccccc1

| conformer | shape | ΔE (kJ/mol) |
| --- | --- | --- |
| 1 | C1-C2-O3-C4 -170°; C2-O3-C4-C5 -159°; O3-C4-C5-C6 145°; C5-C6-C7-O8 0°; C6-C7-O9-C10 -180° | 0.00 |
| 2 | C1-C2-O3-C4 3°; C2-O3-C4-C5 -88°; O3-C4-C5-C6 131°; C5-C6-C7-O8 4°; C6-C7-O9-C10 180° | 0.82 |
| 3 | C1-C2-O3-C4 -175°; C2-O3-C4-C5 -172°; O3-C4-C5-C6 117°; C5-C6-C7-O8 6°; C6-C7-O9-C10 180° | 0.85 |
| 4 | C1-C2-O3-C4 -165°; C2-O3-C4-C5 64°; O3-C4-C5-C6 174°; C5-C6-C7-O8 155°; C6-C7-O9-C10 177° | 2.89 |